Bonds broken and formed, computed (gas phase, 298.15 K, bond dissociation enthalpies in kJ/mol, ±2 kJ/mol)

CN(C)COCC1CO1 + Cl (hydrogen chloride) → CN(CCl)COCC1CO1 + [H][H] (hydrogen); broken C-H in CN(C)COCC1CO1 386, Cl-H in Cl (hydrogen chloride) 431; formed C-Cl in CN(CCl)COCC1CO1 338, H-H in [H][H] (hydrogen) 435; ΔH 817 - 773 = 44 kJ/mol